Calculated conformers (isolated molecules, atoms numbered as in the SMILES, hydrogens last, from a machine-learned potential, ±0.4 kJ/mol)

**NN[C@@H]1CC[C@@]2(C(N)=O)[C@@H](C(F)F)CN[C@H]12**

conformer	shape	ΔE (kJ/mol)
1	H17-N1-N2-C3 155°; N1-N2-C3-C4 179°; C5-C6-C7-N8 -160°; C6-C7-N8-H25 16°; C6-C10-C11-F12 -179°; hydrogen bond N8-H···N15 1.98 Å	0.0
2	H17-N1-N2-C3 86°; N1-N2-C3-C4 -176°; C5-C6-C7-N8 59°; C6-C7-N8-H25 173°; C6-C10-C11-F12 -67°; hydrogen bond N2-H···O9 2.15 Å; hydrogen bond N15-H···O9 2.20 Å	6.1
3	H17-N1-N2-C3 88°; N1-N2-C3-C4 -74°; C5-C6-C7-N8 -168°; C6-C7-N8-H25 32°; C6-C10-C11-F12 173°; hydrogen bond N8-H···N15 2.06 Å	7.4
4	H17-N1-N2-C3 -33°; N1-N2-C3-C4 173°; C5-C6-C7-N8 -164°; C6-C7-N8-H25 26°; C6-C10-C11-F12 57°; hydrogen bond N1-H···N15 2.30 Å; hydrogen bond N8-H···N15 2.02 Å	8.7
5	H17-N1-N2-C3 -80°; N1-N2-C3-C4 -65°; C5-C6-C7-N8 -100°; C6-C7-N8-H25 173°; C6-C10-C11-F12 61°	9.0

**NN[C@@H]1CC[C@@]2(C(N)=O)[C@@H]1NC[C@H]2C(F)F**

conformer	shape	ΔE (kJ/mol)
1	H17-N1-N2-C3 75°; N1-N2-C3-C4 -170°; C5-C6-C7-N8 163°; C6-C7-N8-H25 -2°; C12-C13-C14-F15 -68°	0.0
2	H17-N1-N2-C3 74°; N1-N2-C3-C4 -172°; C5-C6-C7-N8 -94°; C6-C7-N8-H25 171°; C12-C13-C14-F15 -176°	4.3
3	H17-N1-N2-C3 -168°; N1-N2-C3-C4 -170°; C5-C6-C7-N8 172°; C6-C7-N8-H25 -15°; C12-C13-C14-F15 178°	6.2
4	H17-N1-N2-C3 89°; N1-N2-C3-C4 -168°; C5-C6-C7-N8 80°; C6-C7-N8-H25 20°; C12-C13-C14-F15 -70°	9.6
5	H17-N1-N2-C3 84°; N1-N2-C3-C4 -177°; C5-C6-C7-N8 68°; C6-C7-N8-H25 -172°; C12-C13-C14-F15 46°	10.2